## Isomers (computed, isolated molecules, 298.15 K)

### C12H23NO (±1 kJ/mol)

isomer: enthalpy above the lowest of these (kJ/mol)
CN[C@H]1CCCO[C@H]1CC1CCCC1: 0.0
CN[C@H]1CCCO[C@@H]1CC1CCCC1: 0.7

### C6H6F3NO2 (±2 kJ/mol)

N#C[C@H](CCC(=O)O)C(F)(F)F: 0.0
C=CC[C@](O)(C#N)OC(F)(F)F: 147.6
COCc1cc(C(F)(F)F)on1: 259.7
C#CCC[C@H](N=O)OC(F)(F)F: 432.4

### C6H8F2O (±0.8 kJ/mol)

CC(=O)/C(C)=C/C(F)F: 0.0
CC(=O)/C(C)=C\C(F)F: 8.1

### C9H13ClN8O4 (±1.3 kJ/mol)

COC(=O)O[C@H](O[C@@H](Cl)c1nnn[nH]1)[C@@H](N)Cn1cncn1: 0.0
COC(=O)O[C@H](O[C@H](Cl)c1nnn[nH]1)[C@@H](N)Cn1cncn1: 13.6
COC(=O)O[C@H](O[C@@H](Cl)c1nnn[nH]1)[C@H](N)Cn1cncn1: 15.4
COC(=O)O[C@H](O[C@H](Cl)c1nnn[nH]1)[C@H](N)Cn1cncn1: 15.5

### C19H18N2O2 (±4 kJ/mol)

CCOc1cccc2ccc(N)c(NC(=O)c3ccccc3)c12: 0.0
CC(C)(C)c1ccnc(C(=O)Oc2cccc3cccnc23)c1: 32.0
CC(=O)c1cc2c([nH]1)[C@H](Cc1ccccc1C(=O)C#N)CCC2: 70.0
CCc1ccc2cccc(/C(=C\c3c[nH]nc3O)C(C)=O)c2c1: 92.0
O=C(O[C@H]1Cc2ccccc2N1)[C@H]1CC[C@@H]2c3cnccc3[C@H]12: 119.6
OCc1ccc([C@H](O)c2ccccc2)c(Cc2ccnnc2)c1: 189.6

### C13H13FOS (±1.1 kJ/mol)

C=C[C@H](S/C=C/c1ccc(F)cc1)[C@H]1CO1: 0.0
C=C[C@H](S/C=C/c1ccc(F)cc1)[C@@H]1CO1: 1.1
C=C[C@H](S/C=C\c1ccc(F)cc1)[C@H]1CO1: 1.3
C=C[C@H](S/C=C\c1ccc(F)cc1)[C@@H]1CO1: 2.2